Reaction energies (computed, gas phase, 298.15 K, from a machine-learned potential, ±0.03 eV)

| reaction | heat of reaction (eV) |
| --- | --- |
| CN(C)C=NC(=O)CCCl → C=CC(=O)N=CN(C)C + Cl | 0.636 |
| CN(C)C=NC(=O)CCCl + ClCl → CN(C)C=NC(=O)CC(Cl)Cl + Cl | -1.162 |
| CN(C)C=NC(=O)CCCl + O → CN(C)C=NC(=O)CCO + Cl | 0.162 |
| CN(C)C=NC(=O)CCCl + [H][H] → CN(C)CNC(=O)CCCl | -0.769 |
| CN(C)C=NC(=O)CCCl + C → CCCCl + CN(C)C=NC=O | 0.430 |
| CN(C)C=NC(=O)CCCl + C → CCC(=O)N=CN(C)C + CCl | 0.206 |
| CN(C)C=NC(=O)CCCl + ClCl → CN(C=NC(=O)CCCl)CCl + Cl | -1.259 |
| CCC1CCN1 + ClCl → CC(Cl)C1CCN1 + Cl | -1.413 |
| CCC1CCN1 + C → CC + CC1CCN1 | 0.130 |
| CCC1CCN1 + ClCl → CCC1NCC1Cl + Cl | -1.349 |
| FC(F)(F)OC1COCO1 + ClCl → FC(F)(F)OC1(Cl)COCO1 + Cl | -1.133 |
| FC(F)(F)OC1COCO1 + ClCl → FC(F)(F)OC1OCOC1Cl + Cl | -1.338 |
| C=CC1CC2(F)SCNCC12 + BrBr → FC12CC(C(Br)CBr)C1CNCS2 | -1.260 |
| C=CC1CC2(F)SCNCC12 + Cl → CC(Cl)C1CC2(F)SCNCC12 | -0.754 |
| C=CC1CC2(F)SCNCC12 + O → CC(O)C1CC2(F)SCNCC12 | -0.430 |
| C=CC1CC2(F)SCNCC12 + ClCl → C=CC1(Cl)CC2(F)SCNCC12 + Cl | -1.213 |
| C=CC1CC2(F)SCNCC12 + ClCl → C=CC1CC2(F)SC(Cl)NCC12 + Cl | -1.226 |
| C=CC1CC2(F)SCNCC12 + [H][H] → C=CCCC1(F)CCNCS1 | -1.307 |
| C=CC1CC2(F)SCNCC12 + C=CC=C → FC12CC(C3CC=CCC3)C1CNCS2 | -1.666 |
| C=CC1CC2(F)SCNCC12 + [H][H] → CCC1CC2(F)SCNCC12 | -1.297 |
| NCc1ccc(Cl)cc1 + O[N+](=O)[O-] → NCc1ccc(Cl)cc1[N+](=O)[O-] + O | -1.188 |
| NCc1ccc(Cl)cc1 + ClCl → NCc1ccc(Cl)cc1Cl + Cl | -1.275 |
| NCc1ccc(Cl)cc1 + C → CN + Cc1ccc(Cl)cc1 | 0.176 |
| NCc1ccc(Cl)cc1 + O[N+](=O)[O-] → NCc1ccc(Cl)c([N+](=O)[O-])c1 + O | -1.033 |
| NCc1ccc(Cl)cc1 + ClCl → NCc1ccc(Cl)c(Cl)c1 + Cl | -1.190 |
| NCc1ccc(Cl)cc1 + ClCl → NC(Cl)c1ccc(Cl)cc1 + Cl | -1.470 |
| O=P(O)(O)OCC(O)c1ccc(F)cc1 + ClCl → O=P(O)(O)OCC(O)c1ccc(F)c(Cl)c1 + Cl | -1.110 |
| O=P(O)(O)OCC(O)c1ccc(F)cc1 + ClCl → O=P(O)(O)OCC(O)(Cl)c1ccc(F)cc1 + Cl | -1.399 |
| O=P(O)(O)OCC(O)c1ccc(F)cc1 + ClCl → O=P(O)(O)OC(Cl)C(O)c1ccc(F)cc1 + Cl | -1.242 |
| O=P(O)(O)OCC(O)c1ccc(F)cc1 + ClCl → O=P(O)(O)OCC(O)c1ccc(F)cc1Cl + Cl | -1.210 |
| O=P(O)(O)OCC(O)c1ccc(F)cc1 + O[N+](=O)[O-] → O=[N+]([O-])c1cc(C(O)COP(=O)(O)O)ccc1F + O | -0.985 |
| O=P(O)(O)OCC(O)c1ccc(F)cc1 → O=C(COP(=O)(O)O)c1ccc(F)cc1 + [H][H] | 0.621 |
| O=P(O)(O)OCC(O)c1ccc(F)cc1 → O=P(O)(O)OC=Cc1ccc(F)cc1 + O | 0.489 |
| O=P(O)(O)OCC(O)c1ccc(F)cc1 + O → O=P(O)(O)O + OCC(O)c1ccc(F)cc1 | 0.197 |